# Reaction thermochemistry, computed (isolated molecules, 298.15 K, ±0.02 eV)

{"reaction": "CC1CCC1 + CC=[N+]=[N-] = [N-]=[N+]=CCC1CCC1 + C", "type": "reverse of the exchange of groups with methane", "reaction_enthalpy_ev": -0.144}
{"reaction": "OCCC1CCC1 + N#N = [N-]=[N+]=CCC1CCC1 + O", "type": "reverse of the exchange of diazo nitrogen for water", "reaction_enthalpy_ev": 2.475}
{"reaction": "C=[N+]=[N-] + CCC1CCC1 = [N-]=[N+]=CCC1CCC1 + C", "type": "reverse of the exchange of groups with methane", "reaction_enthalpy_ev": -0.129}
{"reaction": "[N-]=[N+]=CC(Cl)C1CCC1 + Cl = [N-]=[N+]=CCC1CCC1 + ClCl", "type": "reverse of the chlorination of a saturated carbon", "reaction_enthalpy_ev": 1.395}
{"reaction": "NC1CC(Cl)N(Br)C1 + Cl = NC1CCN(Br)C1 + ClCl", "type": "reverse of the chlorination of a saturated carbon", "reaction_enthalpy_ev": 1.431}
{"reaction": "NC1CN(Br)CC1Cl + Cl = NC1CCN(Br)C1 + ClCl", "type": "reverse of the chlorination of a saturated carbon", "reaction_enthalpy_ev": 1.265}
{"reaction": "CC1CC1 + CS(C)=O = CS(=O)CC1CC1 + C", "type": "reverse of the exchange of groups with methane", "reaction_enthalpy_ev": -0.153}
{"reaction": "CS(=O)CC1CC1Cl + Cl = CS(=O)CC1CC1 + ClCl", "type": "reverse of the chlorination of a saturated carbon", "reaction_enthalpy_ev": 1.208}
{"reaction": "CC(C)CS(C)=O = CS(=O)CC1CC1 + [H][H]", "type": "reverse of the opening of the three-membered ring with hydrogen", "reaction_enthalpy_ev": 1.644}
{"reaction": "CS(=O)CC1(Cl)CC1 + Cl = CS(=O)CC1CC1 + ClCl", "type": "reverse of the chlorination of a saturated carbon", "reaction_enthalpy_ev": 1.255}
{"reaction": "CCCC=O + NCC=O = NCC(=O)CCC=O + C", "type": "reverse of the exchange of groups with methane", "reaction_enthalpy_ev": -0.501}
{"reaction": "NCC(=O)CCC=NO + O = NCC(=O)CCC=O + NO", "type": "reverse of the oxime formation", "reaction_enthalpy_ev": 0.521}
{"reaction": "NCC(=O)C(Cl)CC=O + Cl = NCC(=O)CCC=O + ClCl", "type": "reverse of the chlorination of a saturated carbon", "reaction_enthalpy_ev": 1.161}
{"reaction": "NCC(CCC=O)=NO + O = NCC(=O)CCC=O + NO", "type": "reverse of the oxime formation", "reaction_enthalpy_ev": 0.365}
{"reaction": "C=O + CCC(N)CSC = CSCC(N)CC=O + C", "type": "reverse of the exchange of groups with methane", "reaction_enthalpy_ev": -0.513}
{"reaction": "CCC=O + CSCCN = CSCC(N)CC=O + C", "type": "reverse of the exchange of groups with methane", "reaction_enthalpy_ev": -0.293}
{"reaction": "COC(O)CC(N)CSC = CSCC(N)CC=O + CO", "type": "reverse of the addition of methanol to the carbonyl group", "reaction_enthalpy_ev": 0.526}
{"reaction": "CN=CCC(N)CSC + O = CSCC(N)CC=O + CN", "type": "reverse of the imine formation with methylamine", "reaction_enthalpy_ev": 0.085}
{"reaction": "O=C(O)C(O)S + OCO = O=C(OCO)C(O)S + O", "type": "reverse of the hydrolysis of the C(=O)-O bond", "reaction_enthalpy_ev": -0.156}
{"reaction": "O=COC(=O)C(O)S + [H][H] = O=C(OCO)C(O)S", "type": "reverse of the loss of hydrogen from the alcohol", "reaction_enthalpy_ev": -0.718}
{"reaction": "O=C(OCO)C(O)(S)Cl + Cl = O=C(OCO)C(O)S + ClCl", "type": "reverse of the chlorination of a saturated carbon", "reaction_enthalpy_ev": 1.073}
{"reaction": "CC(O)S + O=COCO = O=C(OCO)C(O)S + C", "type": "reverse of the exchange of groups with methane", "reaction_enthalpy_ev": -0.246}
{"reaction": "NC1CC(=O)NCC1Cl + Cl = NC1CCNC(=O)C1 + ClCl", "type": "reverse of the chlorination of a saturated carbon", "reaction_enthalpy_ev": 1.335}
{"reaction": "NC1(Cl)CCNC(=O)C1 + Cl = NC1CCNC(=O)C1 + ClCl", "type": "reverse of the chlorination of a saturated carbon", "reaction_enthalpy_ev": 1.586}